A distorted molecule, calculated forces (kJ/mol/Å, ±0.9) and positions (Å). Atoms in the order of the SMILES, hydrogens last

**O=[N+]([O-])c1ccc(C#CCCF)cc1**

Energy above the relaxed shape: 768.4 kJ/mol

atom Fx Fy Fz x y z
O1 332.1 -52.8 103.4 -0.109 2.841 -4.452
N2 -920.0 -125.3 -140.2 0.960 2.821 -3.633
O3 485.1 366.8 -38.9 1.694 3.691 -3.532
C4 -282.9 -603.1 3.7 0.656 2.052 -2.484
C5 72.1 594.4 -754.4 -0.509 0.986 -2.376
C6 -594.0 -682.2 89.8 -0.600 0.220 -1.373
C7 -0.2 -432.5 665.2 0.278 0.132 -0.375
C8 374.8 2007.0 -2351.7 0.111 -0.884 0.900
C9 -383.8 -1895.0 2145.3 -0.043 -1.558 1.675
C10 -70.6 713.8 -79.1 -0.219 -2.638 2.817
C11 397.0 -325.9 382.3 -1.524 -2.137 3.504
F12 2.0 88.0 -118.6 -1.639 -3.030 4.721
C13 534.3 474.6 116.3 1.305 0.924 -0.379
C14 83.0 77.2 467.6 1.576 1.798 -1.568
H15 139.2 31.0 176.6 -1.244 0.923 -3.272
H16 264.5 275.1 25.2 -1.531 -0.676 -1.421
H17 -1.0 8.7 99.7 0.682 -2.497 3.381
H18 -62.0 -430.6 -169.5 -0.082 -3.469 2.306
H19 -203.3 32.0 -167.0 -2.413 -2.376 3.065
H20 -55.4 50.3 -74.6 -1.310 -1.208 4.013
H21 -188.8 -141.9 -318.8 2.003 1.219 0.648
H22 78.1 -29.6 -62.3 2.294 2.570 -1.330